# Geometry, calculated (isolated molecules, Å, at the energy minimum)

## O=S(=O)(Nc1nnno1)[C@@H]1CCc2ccsc21, C8H8N4O3S2

25
C8H8N4O3S2
O 2.2893 -2.6032 -0.3930
S 1.0284 -2.0990 0.0330
O 0.0367 -2.9207 0.6282
N 1.4425 -0.9193 1.1447
C 0.6003 -0.1820 1.9237
N 0.8960 1.0015 2.3907
N -0.2039 1.3213 3.1403
N -1.0804 0.4399 3.1272
O -0.5681 -0.6413 2.3018
C 0.2884 -1.1855 -1.3227
C 1.2089 -0.0506 -1.8356
C 0.7081 1.2622 -1.1837
C -0.6910 0.9088 -0.7701
C -1.8172 1.6119 -0.2694
C -2.8647 0.7609 -0.0354
S -2.4947 -0.8770 -0.3960
C -0.9197 -0.4348 -0.8821
H 2.3466 -0.4981 0.9904
H 0.1154 -1.9667 -2.0647
H 2.2604 -0.2628 -1.6503
H 1.0762 0.0062 -2.9143
H 0.7429 2.0909 -1.8892
H 1.3072 1.5521 -0.3176
H -1.8635 2.6751 -0.0930
H -3.8441 1.0103 0.3370

Rotational constants (GHz): 0.552, 0.459, 0.370

## CS[P@@H]COc1ccccc1, C8H11OPS

22
C8H11OPS
C 2.2648 -1.0697 2.2960
S 3.3842 0.3155 1.9460
P 2.1855 2.0032 1.7101
C 1.0715 1.6066 0.2981
O 0.2365 0.4966 0.5772
C -0.6338 0.1052 -0.4010
C -1.4701 -0.9600 -0.0642
C -2.3854 -1.4371 -0.9871
C -2.4792 -0.8598 -2.2528
C -1.6454 0.1985 -2.5784
C -0.7177 0.6909 -1.6597
H 1.7073 -1.3520 1.4105
H 1.5796 -0.8000 3.0953
H 2.8987 -1.8918 2.6212
H 1.2333 1.7566 2.7245
H 1.7038 1.4154 -0.5738
H 0.4662 2.4978 0.0967
H -1.3870 -1.3923 0.9230
H -3.0310 -2.2611 -0.7178
H -3.1944 -1.2329 -2.9708
H -1.7078 0.6549 -3.5562
H -0.0796 1.5155 -1.9369

Rotational constants (GHz): 1.993, 0.384, 0.343

## CS(=O)(=O)[C@@H]1S[C@@H](Br)CCNC[C@@]1(C=O)B(O)O, C8H15BBrNO5S2

33
C8H15BBrNO5S2
C 0.7983 -3.0156 1.7296
S 1.2062 -2.2274 0.2084
O 2.5779 -1.8042 0.2641
O 0.7788 -3.0574 -0.8822
C 0.1900 -0.7302 0.1784
S -1.5232 -1.2983 -0.0391
C -2.3801 -0.2412 1.1156
Br -2.1096 -0.8401 2.9898
C -2.0786 1.2468 1.0891
C -2.2778 1.9435 -0.2521
N -1.3630 1.4875 -1.2878
C 0.0512 1.5874 -0.9680
C 0.7899 0.2124 -0.8824
C 0.6979 -0.3926 -2.2676
O 1.4292 -0.0579 -3.1773
B 2.2851 0.6438 -0.4632
O 3.2871 0.8119 -1.3492
O 2.4168 1.0646 0.8296
H 1.3834 -3.9328 1.7380
H -0.2655 -3.2313 1.7453
H 1.0880 -2.3661 2.5504
H 0.2919 -0.2876 1.1718
H -3.4341 -0.4383 0.9331
H -2.7357 1.7234 1.8177
H -1.0644 1.4108 1.4551
H -2.1817 3.0204 -0.0545
H -3.2953 1.7704 -0.6073
H -1.5669 1.9586 -2.1549
H 0.2137 2.1202 -0.0284
H 0.5699 2.1578 -1.7412
H -0.0988 -1.1283 -2.4434
H 3.0043 0.5443 -2.2344
H 3.3150 1.3458 1.0170

Rotational constants (GHz): 0.412, 0.233, 0.191

## CS(=O)(=O)[C@@H]1S[C@@H](Br)CCNC[C@]1(C=O)B(O)O, C8H15BBrNO5S2

33
C8H15BBrNO5S2
C 1.5733 2.2227 2.2645
S -0.0550 1.5852 2.0578
O -0.3603 0.7354 3.1721
O -0.9248 2.7014 1.7734
C 0.0434 0.5261 0.6133
S 0.4587 1.5358 -0.8287
C 1.8142 0.6485 -1.6345
Br 3.3312 0.2912 -0.4482
C 1.4752 -0.5765 -2.4794
C 1.3279 -1.9258 -1.7843
N 0.5322 -1.8720 -0.5695
C -0.8274 -1.3738 -0.7121
C -1.1991 -0.3657 0.4247
C -1.4157 -1.2382 1.6557
O -2.5088 -1.5414 2.0640
B -2.5904 0.3416 0.0253
O -3.3761 -0.3810 -0.8232
O -3.0197 1.5562 0.4224
H 2.2550 1.3977 2.4475
H 1.8564 2.7879 1.3827
H 1.5050 2.8688 3.1373
H 0.9033 -0.1230 0.8033
H 2.1948 1.4222 -2.2986
H 2.2667 -0.6874 -3.2234
H 0.5678 -0.3205 -3.0296
H 2.3180 -2.2831 -1.5009
H 0.9296 -2.6250 -2.5318
H 0.5479 -2.7700 -0.1098
H -1.5775 -2.1655 -0.7230
H -0.9230 -0.8489 -1.6596
H -0.5019 -1.6564 2.1139
H -4.2071 0.0723 -0.9846
H -2.4139 2.0613 0.9832

Rotational constants (GHz): 0.416, 0.243, 0.196